**Computed deprotonation enthalpies (isolated molecules, 298.15 K, ±0.5 kcal/mol)**

COc1c[nH]c2cc(C(C)=O)ccc12

ion formed: atom; deprotonation enthalpy (kcal/mol)
COc1c[n-]c2cc(C(C)=O)ccc12: N; 341.4
[CH2-]C(=O)c1ccc2c(OC)c[nH]c2c1: C; 364.8

CN(C)COC(=O)C(O)O

CN(C)COC(=O)C([O-])O: O; 354.5
CN(C)COC(=O)[C-](O)O: C; 372.8